Reaction thermochemistry, computed (gas phase, 298.15 K, ±2 kJ/mol):

reaction	type	reaction enthalpy (kJ/mol)	Gibbs energy of reaction (kJ/mol)	log10 K
C=CC=NCCl + water, O -> OCCC=NCCl	reverse of the loss of water	-35.6	12.1	-2.1
OCCC=NC(Cl)Cl + hydrogen chloride, Cl -> OCCC=NCCl + chlorine, ClCl	reverse of the chlorination of a saturated carbon	102.9	103.8	-18.2
CC=NCCl + ethanol, CCO -> OCCC=NCCl + methane, C	reverse of the exchange of groups with methane	-20.6	-8.9	1.6
OCC(Cl)C=NCCl + hydrogen chloride, Cl -> OCCC=NCCl + chlorine, ClCl	reverse of the chlorination of a saturated carbon	118.9	116.4	-20.4
CCC=NCCl + methanol, CO -> OCCC=NCCl + methane, C	reverse of the exchange of groups with methane	-33.2	-22.2	3.9
OCCC=NCO + hydrogen chloride, Cl -> OCCC=NCCl + water, O	reverse of the exchange of chlorine for hydroxyl	-10.0	-11.6	2.0
OCCCNCCl -> OCCC=NCCl + hydrogen, [H][H]	reverse of the hydrogenation of the C=N bond	104.1	66.7	-11.7
O=CCC=NCCl + hydrogen, [H][H] -> OCCC=NCCl	reverse of the loss of hydrogen from the alcohol	-86.9	-47.6	8.3
OCC(Br)C=NS -> OC=CC=NS + hydrogen bromide, Br	reverse of the addition of hydrogen bromide to the C=C bond	17.2	-25.9	4.5
OC(O)CC=NS -> OC=CC=NS + water, O	reverse of the addition of water to the C=C bond	25.7	-18.4	3.2
OC(Br)C(Br)C=NS -> OC=CC=NS + bromine, BrBr	reverse of the addition of bromine to the C=C bond	73.2	27.3	-4.8
vinyl alcohol, C=CO + CC=NS -> OC=CC=NS + methane, C	reverse of the exchange of groups with methane	-55.6	-45.0	7.9
OC(Cl)CC=NS -> OC=CC=NS + hydrogen chloride, Cl	reverse of the addition of hydrogen chloride to the C=C bond	25.4	-16.7	2.9
OCCC=NS -> OC=CC=NS + hydrogen, [H][H]	reverse of the hydrogenation of the C=C bond	71.3	36.7	-6.4
OCC(O)C=NS -> OC=CC=NS + water, O	reverse of the addition of water to the C=C bond	-4.5	-49.7	8.7
OCC(Cl)C=NS -> OC=CC=NS + hydrogen chloride, Cl	reverse of the addition of hydrogen chloride to the C=C bond	2.9	-38.4	6.7
CCCNCS(C)(=O)=O -> CCC=NCS(C)(=O)=O + hydrogen, [H][H]	reverse of the hydrogenation of the C=N bond	84.1	46.9	-8.2
CCC=NCS(=O)(=O)CCl + hydrogen chloride, Cl -> CCC=NCS(C)(=O)=O + chlorine, ClCl	reverse of the chlorination of a saturated carbon	94.7	91.5	-16.0
CC(Cl)C=NCS(C)(=O)=O + hydrogen chloride, Cl -> CCC=NCS(C)(=O)=O + chlorine, ClCl	reverse of the chlorination of a saturated carbon	121.8	118.8	-20.8
C=NCS(C)(=O)=O + propane, CCC -> CCC=NCS(C)(=O)=O + methane, C	reverse of the exchange of groups with methane	-40.0	-33.5	5.9
CCC1CCCONC1 -> C1CC2CCC2CNO1 + hydrogen, [H][H]	reverse of the opening of the four-membered ring with hydrogen	140.5	109.5	-19.2
CCC1CCNOCC1 -> C1CC2CCC2CNO1 + hydrogen, [H][H]	reverse of the opening of the four-membered ring with hydrogen	138.9	108.3	-19.0
ClC12CCC1CCONC2 + hydrogen chloride, Cl -> C1CC2CCC2CNO1 + chlorine, ClCl	reverse of the chlorination of a saturated carbon	134.2	129.8	-22.7
ClC1NOCCC2CCC21 + hydrogen chloride, Cl -> C1CC2CCC2CNO1 + chlorine, ClCl	reverse of the chlorination of a saturated carbon	144.9	142.0	-24.9
ethane, CC + O=COC1CCCO1 -> CC(=O)OC1CCCO1 + methane, C	reverse of the exchange of groups with methane	-41.6	-41.4	7.2
CC(=O)OC1OCCC1Cl + hydrogen chloride, Cl -> CC(=O)OC1CCCO1 + chlorine, ClCl	reverse of the chlorination of a saturated carbon	121.3	117.9	-20.7
CC(=O)OC1CC(Cl)CO1 + hydrogen chloride, Cl -> CC(=O)OC1CCCO1 + chlorine, ClCl	reverse of the chlorination of a saturated carbon	120.0	116.2	-20.4
acetic acid, CC(=O)O + OC1CCCO1 -> CC(=O)OC1CCCO1 + water, O	reverse of the hydrolysis of the C(=O)-O bond	-3.2	2.2	-0.4
CCCC(O)Cl + hydrogen chloride, Cl -> CCCC(Cl)Cl + water, O	reverse of the exchange of chlorine for hydroxyl	3.3	1.0	-0.2
CCC=CCl + hydrogen chloride, Cl -> CCCC(Cl)Cl	reverse of the loss of hydrogen chloride	-53.8	-8.9	1.6
CCC(Cl)C(Cl)Cl + hydrogen chloride, Cl -> CCCC(Cl)Cl + chlorine, ClCl	reverse of the chlorination of a saturated carbon	119.7	115.7	-20.3
butane, CCCC + dichloromethane, ClCCl -> CCCC(Cl)Cl + methane, C	reverse of the exchange of groups with methane	-31.4	-25.9	4.5
CCCC(Cl)(Cl)Cl + hydrogen chloride, Cl -> CCCC(Cl)Cl + chlorine, ClCl	reverse of the chlorination of a saturated carbon	101.8	98.1	-17.2
CC(C)(S)C(F)Cl + hydrogen chloride, Cl -> CC(C)(S)CF + chlorine, ClCl	reverse of the chlorination of a saturated carbon	127.9	124.2	-21.8
CC(C)S + CCF -> CC(C)(S)CF + methane, C	reverse of the exchange of groups with methane	-22.2	-11.7	2.0
CC(S)(CF)CCl + hydrogen chloride, Cl -> CC(C)(S)CF + chlorine, ClCl	reverse of the chlorination of a saturated carbon	118.5	115.7	-20.3
Oc1cc(Cl)cnc1Cl + hydrogen chloride, Cl -> Oc1cncc(Cl)c1 + chlorine, ClCl	reverse of the chlorination of the aromatic ring	134.8	131.8	-23.1
Oc1cncc(Cl)c1Cl + hydrogen chloride, Cl -> Oc1cncc(Cl)c1 + chlorine, ClCl	reverse of the chlorination of the aromatic ring	118.2	115.2	-20.2
O=[N+]([O-])c1c(O)cncc1Cl + water, O -> Oc1cncc(Cl)c1 + nitric acid, O[N+](=O)[O-]	reverse of the nitration of the aromatic ring with nitric acid	97.3	89.5	-15.7
O=[N+]([O-])c1ncc(O)cc1Cl + water, O -> Oc1cncc(Cl)c1 + nitric acid, O[N+](=O)[O-]	reverse of the nitration of the aromatic ring with nitric acid	95.9	91.5	-16.0